# Computed reaction enthalpies from bond strengths (gas phase, 298.15 K, bond dissociation enthalpies in kJ/mol, ±2 kJ/mol)

C#CCC#CC + hydrogen chloride (Cl) → chloromethylacetylene (C#CCCl) + propyne (C#CC): ΔH 44 kJ/mol
  broken: C-C in C#CCC#CC 462, Cl-H in hydrogen chloride (Cl) 431
  formed: C-Cl in chloromethylacetylene (C#CCCl) 291, C-H in propyne (C#CC) 558

C#CC1CCCC(N(C)C)C1 + chloromethane (CCl) → CC1CCCC(N(C)C)C1 + chloroacetylene (C#CCl): ΔH 39 kJ/mol
  broken: C-C in C#CC1CCCC(N(C)C)C1 521, C-Cl in chloromethane (CCl) 350
  formed: C-C in CC1CCCC(N(C)C)C1 373, C-Cl in chloroacetylene (C#CCl) 459

CC(=N)c1ccncc1 + hydrogen bromide (Br) → bromomethane (CBr) + N=Cc1ccncc1: ΔH 39 kJ/mol
  broken: C-C in CC(=N)c1ccncc1 376, Br-H in hydrogen bromide (Br) 365
  formed: C-Br in bromomethane (CBr) 294, C-H in N=Cc1ccncc1 408